Bond strengths (computed, gas phase, 298.15 K, machine-learned potential, ±0.5 kcal/mol)

**CCCNC(=O)C(N)C(N)=O**

| bond | radicals formed | bond dissociation enthalpy (kcal/mol) |
| --- | --- | --- |
| N-H | CCCNC(=O)C(N)C([NH])=O + [H] (hydrogen atom) | 114.2 |
| N-H | CCC[N]C(=O)C(N)C(N)=O + [H] (hydrogen atom) | 111.0 |
| C-N | CCCNC(=O)C(N)[C]=O + [NH2] (amino radical) | 106.6 |
| C-N | CCC[NH] + NC(=O)C(N)[C]=O | 105.2 |
| C-H | [CH2]CCNC(=O)C(N)C(N)=O + [H] (hydrogen atom) | 101.7 |
| N-H | CCCNC(=O)C([NH])C(N)=O + [H] (hydrogen atom) | 101.4 |
| C-H | C[CH]CNC(=O)C(N)C(N)=O + [H] (hydrogen atom) | 99.4 |
| C-N | [CH2]CC + [NH]C(=O)C(N)C(N)=O | 99.1 |
| C-H | CC[CH]NC(=O)C(N)C(N)=O + [H] (hydrogen atom) | 93.1 |
| C-C | [CH3] (methyl radical) + [CH2]CNC(=O)C(N)C(N)=O | 90.6 |
| C-N | CCCNC(=O)[CH]C(N)=O + [NH2] (amino radical) | 84.3 |
| C-C | [CH2]C (ethyl radical) + [CH2]NC(=O)C(N)C(N)=O | 82.7 |
| C-C | CCCNC(=O)[CH]N + N[C]=O | 81.1 |
| C-H | CCCNC(=O)[C](N)C(N)=O + [H] (hydrogen atom) | 80.4 |
| C-C | CCCN[C]=O + N[CH]C(N)=O | 76.7 |

**CCCNC(=O)C(N)C=O**

| bond | radicals formed | bond dissociation enthalpy (kcal/mol) |
| --- | --- | --- |
| N-H | CCC[N]C(=O)C(N)C=O + [H] (hydrogen atom) | 112.2 |
| C-N | CCC[NH] + NC([C]=O)C=O | 102.2 |
| N-H | CCCNC(=O)C([NH])C=O + [H] (hydrogen atom) | 102.0 |
| C-N | [CH2]CC + [NH]C(=O)C(N)C=O | 101.9 |
| C-H | [CH2]CCNC(=O)C(N)C=O + [H] (hydrogen atom) | 101.8 |
| C-H | C[CH]CNC(=O)C(N)C=O + [H] (hydrogen atom) | 99.4 |
| C-H | CCCNC(=O)C(N)[C]=O + [H] (hydrogen atom) | 93.6 |
| C-H | CC[CH]NC(=O)C(N)C=O + [H] (hydrogen atom) | 93.0 |
| C-C | [CH3] (methyl radical) + [CH2]CNC(=O)C(N)C=O | 90.5 |
| C-C | [CH2]C (ethyl radical) + [CH2]NC(=O)C(N)C=O | 82.6 |
| C-N | CCCNC(=O)[CH]C=O + [NH2] (amino radical) | 79.6 |
| C-H | CCCNC(=O)[C](N)C=O + [H] (hydrogen atom) | 76.8 |
| C-C | CCCNC(=O)[CH]N + [CH]=O (formyl radical) | 73.7 |
| C-C | CCCN[C]=O + N[CH]C=O | 66.3 |

**CCCNC(=O)C(N)CC(C)=O**

| bond | radicals formed | bond dissociation enthalpy (kcal/mol) |
| --- | --- | --- |
| N-H | CCC[N]C(=O)C(N)CC(C)=O + [H] (hydrogen atom) | 111.5 |
| N-H | CCCNC(=O)C([NH])CC(C)=O + [H] (hydrogen atom) | 102.3 |
| C-H | [CH2]CCNC(=O)C(N)CC(C)=O + [H] (hydrogen atom) | 101.4 |
| C-N | CCC[NH] + CC(=O)CC(N)[C]=O | 100.1 |
| C-N | [CH2]CC + CC(=O)CC(N)C([NH])=O | 99.8 |
| C-H | C[CH]CNC(=O)C(N)CC(C)=O + [H] (hydrogen atom) | 99.8 |
| C-H | [CH2]C(=O)CC(N)C(=O)NCCC + [H] (hydrogen atom) | 96.7 |
| C-H | CC[CH]NC(=O)C(N)CC(C)=O + [H] (hydrogen atom) | 96.6 |
| C-H | CCCNC(=O)C(N)[CH]C(C)=O + [H] (hydrogen atom) | 93.7 |
| C-C | [CH3] (methyl radical) + [CH2]CNC(=O)C(N)CC(C)=O | 90.6 |
| C-C | [CH2]C(N)C(=O)NCCC + C[C]=O (acetyl radical) | 87.0 |
| C-C | CCCNC(=O)C(N)C[C]=O + [CH3] (methyl radical) | 86.2 |
| C-N | CCCNC(=O)[CH]CC(C)=O + [NH2] (amino radical) | 85.1 |
| C-C | CCCN[C]=O + CC(=O)C[CH]N | 84.1 |
| C-H | CCCNC(=O)[C](N)CC(C)=O + [H] (hydrogen atom) | 83.3 |
| C-C | [CH2]C (ethyl radical) + [CH2]NC(=O)C(N)CC(C)=O | 82.8 |
| C-C | CCCNC(=O)[CH]N + [CH2]C(C)=O | 75.7 |